Geometry, calculated (gas phase, Å, at the energy minimum)

24
C10H10O4
H -3.04 -1.07 0.27
H 2.16 -2.55 1.65
C -2.20 0.76 -2.46
C -1.10 -0.27 -0.12
H 0.57 -2.94 2.36
H -4.04 -0.14 -1.81
O -1.16 -1.05 2.14
H 2.94 2.40 0.37
H 2.55 1.82 2.01
C -0.57 -0.95 1.10
H 1.37 -1.43 2.80
H -2.63 1.16 -3.37
O 1.97 0.94 -1.51
C -0.31 0.49 -0.98
H 3.26 0.71 0.80
O 0.63 -1.51 0.86
O 1.25 1.21 0.60
C -3.00 0.03 -1.58
H -0.24 1.57 -2.82
C 1.22 -2.15 2.00
C 2.59 1.56 0.96
C 1.10 0.87 -0.69
C -0.87 0.99 -2.16
C -2.45 -0.48 -0.42
SMILES: COC(=O)c1ccccc1C(=O)OC

21
C9H7F3O2
C 0.14 0.24 0.54
H -1.11 0.84 3.63
O 2.19 1.33 0.01
C -0.59 -0.91 0.22
H 0.56 1.71 2.02
C -0.04 0.85 1.78
C -1.51 -1.41 1.14
C -0.97 0.35 2.68
C 1.60 1.61 -2.54
H 1.10 1.61 -3.49
F 0.90 -1.72 -1.42
C -0.39 -1.68 -1.06
C -1.71 -0.77 2.36
H 2.52 1.02 -2.58
F -0.79 -2.95 -0.93
H -2.06 -2.31 0.90
H -2.44 -1.17 3.05
H 1.85 2.62 -2.22
F -1.07 -1.16 -2.09
O 0.68 1.01 -1.62
C 1.13 0.90 -0.37
SMILES: COC(=O)c1ccccc1C(F)(F)F

19
C8H8O2S
C 2.53 -2.29 0.06
H 3.34 -1.71 0.50
C 1.20 -0.41 -0.29
H 1.65 1.79 -1.49
H -3.07 -0.56 1.46
H -3.63 1.72 0.65
C -1.09 -0.50 0.65
H -0.84 -1.49 1.00
C -2.66 1.30 0.46
S 0.59 2.61 -1.42
H 2.43 -3.25 0.56
C -2.35 0.02 0.91
O 2.13 0.07 -0.90
C -1.72 2.03 -0.25
C -0.12 0.22 -0.06
H 2.73 -2.42 -1.00
H -1.96 3.02 -0.60
C -0.44 1.51 -0.52
O 1.28 -1.63 0.26
SMILES: COC(=O)c1ccccc1S

16
C7H7BrO
H 2.42 0.50 -1.45
Br 0.54 -2.34 2.11
C -0.32 -1.12 0.96
H -2.27 -1.84 1.46
C -2.35 -0.23 0.03
C 2.56 0.64 -0.38
C -1.60 0.67 -0.71
H -3.43 -0.24 -0.04
H -2.10 1.38 -1.37
C -0.22 0.68 -0.62
H 0.35 1.39 -1.21
H 2.31 1.67 -0.11
C 0.44 -0.21 0.22
H 3.59 0.44 -0.11
C -1.71 -1.13 0.87
O 1.78 -0.28 0.37
SMILES: COc1ccccc1Br

25
C10H14O
H -3.05 -0.64 -2.29
H -1.14 1.65 0.28
H 0.96 2.78 1.10
C -1.35 0.33 1.94
H -2.03 0.99 2.49
C -2.02 -0.96 -2.24
H 2.20 0.58 1.30
C 2.00 -1.55 -1.30
H -0.41 2.92 2.21
C 0.29 2.22 1.75
H 3.60 -0.98 0.01
H -1.52 -0.70 -3.18
O -1.45 -0.27 -1.15
C 2.56 -0.85 -0.25
H -1.94 -0.41 1.40
H -0.72 -0.19 2.67
H 2.60 -2.24 -1.89
C 0.42 0.23 0.19
C -0.12 -0.50 -0.89
C 1.76 0.03 0.48
C -0.47 1.15 0.99
C 0.66 -1.38 -1.63
H -1.98 -2.04 -2.10
H 0.89 1.78 2.56
H 0.24 -1.93 -2.46
SMILES: COc1ccccc1C(C)C

23
C10H12O
C -0.29 -1.43 -1.16
H -0.28 2.37 2.94
H 2.10 -0.43 0.86
H 0.38 -1.98 -1.80
C -0.92 1.74 2.34
O -0.06 1.02 1.48
C -2.52 -0.96 -0.41
C -1.67 -1.65 -1.25
H 3.06 1.48 -0.35
C 2.30 0.90 -0.86
H -3.59 -1.12 -0.47
C 1.69 -0.26 -0.13
H 1.65 1.47 -1.50
H 2.21 -0.85 -2.21
H -1.48 1.07 2.99
C -0.65 0.16 0.60
C 0.24 -0.53 -0.25
H -2.06 -2.36 -1.97
H -2.70 0.47 1.17
H -1.62 2.36 1.77
C 2.63 -0.50 -1.28
H 3.61 -0.89 -1.05
C -2.02 -0.06 0.52
SMILES: COc1ccccc1C1CC1